Calculated isomers (gas phase, 298.15 K):

**C9H12OS (±0.9 kJ/mol)**

isomer	relative enthalpy (kJ/mol)
C=C[C@H](S/C=C/C=O)C(=C)C	0
C=C[C@H](S/C=C\C=O)C(=C)C	8

**C12H14O3S (±1.1 kJ/mol)**

isomer	relative enthalpy (kJ/mol)
CS(=O)(=O)[C@H](C=O)/C=C/Cc1ccccc1	0
CS(=O)(=O)[C@H](C=O)/C=C\Cc1ccccc1	2

**C9H18O2 (±0.9 kJ/mol)**

isomer	relative enthalpy (kJ/mol)
COCCO/C=C/C(C)(C)C	0
COCCO/C=C\C(C)(C)C	9

**C11H15NO4S (±3 kJ/mol)**

isomer	relative enthalpy (kJ/mol)
CSCc1ccc(O)c(OC(=O)O)c1N(C)C	0
CS(=O)(=O)c1cocc1/C=N/[C@H]1CCCCO1	150

**C10H14O3 (±1 kJ/mol)**

isomer	relative enthalpy (kJ/mol)
COC/C=C/C=C/C=C/CC(=O)O	0
COC/C=C/C=C/C=C\CC(=O)O	4
COC/C=C/C=C\C=C\CC(=O)O	5
COC/C=C/C=C\C=C/CC(=O)O	10

**C13H14BNO2 (±3 kJ/mol)**

isomer	relative enthalpy (kJ/mol)
Nc1ccc(Cc2cccc(B(O)O)c2)cc1	0
Nc1ccc([C@H](B(O)O)c2ccccc2)cc1	12
CN(c1ccccc1)c1cccc(B(O)O)c1	52
N#Cc1ccc([C@H]2CCC=C[C@@H]2B(O)O)cc1	77

**C14H21N (±1 kJ/mol)**

isomer	relative enthalpy (kJ/mol)
CC(C)(C)[C@H]1CC[C@H](c2ccncc2)C1	0
CC(C)(C)[C@H]1CC[C@@H](c2ccncc2)C1	1

**C4H5ClN4 (±1.7 kJ/mol)**

isomer	relative enthalpy (kJ/mol)
Nc1ncnc(Cl)c1N	0
CNc1ncc(Cl)nn1	159
C=C(Cl)c1nnnn1C	239